Calculated bond dissociation enthalpy by substituent (isolated molecules, 298.15 K, ±0.6 kcal/mol)

substituent: molecule | product | bond dissociation enthalpy (kcal/mol)
dimethylamino: CN(C)c1cccc(C(=O)CC2CC2)c1 | CN(C)c1[c]c(C(=O)CC2CC2)ccc1 + [H] | 110.8
isopropyl: CC(C)c1cccc(C(=O)CC2CC2)c1 | CC(C)c1[c]c(C(=O)CC2CC2)ccc1 + [H] | 111.0
vinyl: C=Cc1cccc(C(=O)CC2CC2)c1 | C=Cc1[c]c(C(=O)CC2CC2)ccc1 + [H] | 111.1
methylthio: CSc1cccc(C(=O)CC2CC2)c1 | CSc1[c]c(C(=O)CC2CC2)ccc1 + [H] | 111.7
hydroxymethyl: O=C(CC1CC1)c1cccc(CO)c1 | O=C(CC1CC1)c1[c]c(CO)ccc1 + [H] | 112.1
acetoxy: CC(=O)Oc1cccc(C(=O)CC2CC2)c1 | CC(=O)Oc1[c]c(C(=O)CC2CC2)ccc1 + [H] | 112.2
amino: Nc1cccc(C(=O)CC2CC2)c1 | Nc1[c]c(C(=O)CC2CC2)ccc1 + [H] | 112.7
methoxycarbonyl: COC(=O)c1cccc(C(=O)CC2CC2)c1 | COC(=O)c1[c]c(C(=O)CC2CC2)ccc1 + [H] | 112.7
carboxy: O=C(O)c1cccc(C(=O)CC2CC2)c1 | O=C(O)c1[c]c(C(=O)CC2CC2)ccc1 + [H] | 112.9
bromo: O=C(CC1CC1)c1cccc(Br)c1 | O=C(CC1CC1)c1[c]c(Br)ccc1 + [H] | 113.0
hydroxy: O=C(CC1CC1)c1cccc(O)c1 | O=C(CC1CC1)c1[c]c(O)ccc1 + [H] | 113.2
nitro: O=C(CC1CC1)c1cccc([N+](=O)[O-])c1 | O=C(CC1CC1)c1[c]c([N+](=O)[O-])ccc1 + [H] | 114.6